**Reaction enthalpies from bond strengths (computed, isolated molecules, 298.15 K, bond dissociation enthalpies in kJ/mol, machine-learned potential, ±2 kJ/mol)**

C#CCC(C)(C)N(C)C + hydrogen bromide (Br) -> C#CCBr + CC(C)N(C)C; broken C-C in C#CCC(C)(C)N(C)C 291, Br-H in hydrogen bromide (Br) 365; formed C-Br in C#CCBr 237, C-H in CC(C)N(C)C 383; ΔH 656 - 620 = 36 kJ/mol